Computed heats of reaction (gas phase, 298.15 K, ±1.8 to 4 kJ/mol)

| reaction | type | heat of reaction (kJ/mol) |
| --- | --- | --- |
| O=[N+]([O-])OCCc1ccccc1 + chlorine (ClCl) ⇌ O=[N+]([O-])OC(Cl)Cc1ccccc1 + hydrogen chloride (Cl) | chlorination of a saturated carbon | -125 |
| O=[N+]([O-])OCCl + chlorine (ClCl) ⇌ O=[N+]([O-])OC(Cl)Cl + hydrogen chloride (Cl) | chlorination of a saturated carbon | -97 |
| O=[N+]([O-])OCO ⇌ O=CO[N+](=O)[O-] + hydrogen ([H][H]) | loss of hydrogen from the alcohol | 70 |
| O=[N+]([O-])OCOC(F)(F)F + water (O) ⇌ OCOC(F)(F)F + nitric acid (O[N+](=O)[O-]) | hydrolysis of the nitrate | 1 |
| O=[N+]([O-])OCOc1ccccc1 + chlorine (ClCl) ⇌ O=[N+]([O-])OCOc1cccc(Cl)c1 + hydrogen chloride (Cl) | chlorination of the aromatic ring | -121 |
| O=[N+]([O-])OCc1ccc(C(F)(F)F)cc1 + chlorine (ClCl) ⇌ O=[N+]([O-])OCc1ccc(C(F)(F)F)cc1Cl + hydrogen chloride (Cl) | chlorination of the aromatic ring | -118 |